Conformers, calculated (isolated molecules, atoms numbered as in the SMILES, hydrogens last, ±0.1 kcal/mol)

C\C=C/C=C/C=C/[C@@H]1CO1:

conformer: shape | ΔE (kcal/mol)
- 1: C2-C3-C4-C5 -179°; C4-C5-C6-C7 -179°; C6-C7-C8-C9 -152° | 0.00
- 2: C2-C3-C4-C5 -180°; C4-C5-C6-C7 -180°; C6-C7-C8-C9 68° | 0.61
- 3: C2-C3-C4-C5 -180°; C4-C5-C6-C7 29°; C6-C7-C8-C9 69° | 3.72
- 4: C2-C3-C4-C5 -37°; C4-C5-C6-C7 179°; C6-C7-C8-C9 67° | 3.80

O=C(O)Cc1ccc(-c2ccccc2)cc1:

- 1: O1-C2-O3-H17 -2°; O1-C2-C4-C5 92°; C2-C4-C5-C6 -70°; C7-C8-C9-C10 -38° | 0.00
- 2: O1-C2-O3-H17 -2°; O1-C2-C4-C5 91°; C2-C4-C5-C6 -81°; C7-C8-C9-C10 -38° | 0.01
- 3: O1-C2-O3-H17 -2°; O1-C2-C4-C5 100°; C2-C4-C5-C6 -96°; C7-C8-C9-C10 141° | 0.07
- 4: O1-C2-O3-H17 0°; O1-C2-C4-C5 -3°; C2-C4-C5-C6 79°; C7-C8-C9-C10 142° | 0.38